Computed heats of reaction (isolated molecules, 298.15 K, ±0.02 eV)

reaction	type	ΔH (eV)	ΔG (eV)	log10 K
CN1CCNC1 + ClCl (chlorine) -> ClCN1CCNC1 + Cl (hydrogen chloride)	chlorination of a saturated carbon	-1.479	-1.460	24.7
CN1CCNC1 + ClCl (chlorine) -> CN1CNCC1Cl + Cl (hydrogen chloride)	chlorination of a saturated carbon	-1.457	-1.453	24.6